Enthalpies of isomers of C7H13OP (computed, isolated molecules, 298.15 K, ±0.8 kJ/mol)

| isomer | ΔH relative to the lowest isomer listed (kJ/mol) |
| --- | --- |
| C1CC(C[P@H][C@H]2CO2)C1 | 0.0 |
| C1CC(C[P@H][C@@H]2CO2)C1 | 3.0 |